## Bond dissociation enthalpy by substituent (calculated, gas phase, 298.15 K, from a machine-learned potential, ±0.5 kcal/mol)

substituent	molecule	product	bond dissociation enthalpy (kcal/mol)
amino	CC(=O)c1cc(N)[nH]n1	CC(=O)C1=N[N]C(N)=C1 + [H]	91.2
hydroxy	CC(=O)c1cc(O)[nH]n1	CC(=O)C1=N[N]C(O)=C1 + [H]	96.6
4-aminophenyl	CC(=O)c1cc(-c2ccc(N)cc2)[nH]n1	CC(=O)C1=N[N]C(c2ccc(N)cc2)=C1 + [H]	97.4
mercapto	CC(=O)c1cc(S)[nH]n1	CC(=O)C1=N[N]C(S)=C1 + [H]	99.4
acetamido	CC(=O)Nc1cc(C(C)=O)n[nH]1	CC(=O)NC1=CC(C(C)=O)=N[N]1 + [H]	99.6
phenyl	CC(=O)c1cc(-c2ccccc2)[nH]n1	CC(=O)C1=N[N]C(c2ccccc2)=C1 + [H]	101.2
cyclopropyl	CC(=O)c1cc(C2CC2)[nH]n1	CC(=O)C1=N[N]C(C2CC2)=C1 + [H]	102.1
cyano	CC(=O)c1cc(C#N)[nH]n1	CC(=O)C1=N[N]C(C#N)=C1 + [H]	109.6
trimethylsilyl	CC(=O)c1cc([Si](C)(C)C)[nH]n1	CC(=O)C1=N[N]C([Si](C)(C)C)=C1 + [H]	109.7
H	CC(=O)c1cc[nH]n1	CC(=O)C1=N[N]C=C1 + [H]	110.0